Proton affinities of CC(=O)Nc1cc(O)ccn1 (computed, isolated molecules, 298.15 K, machine-learned potential, ±0.5 kcal/mol)

ion formed: atom | proton affinity (kcal/mol)
CC(=[OH+])Nc1cc(O)ccn1: O | 224.4
CC(=O)Nc1cc([OH2+])ccn1: O | 173.1